Computed conformers (gas phase, atoms numbered as in the SMILES, hydrogens last, machine-learned potential, ±0.4 kJ/mol):

**COC(=O)c1nc(OC)cs1**

{"conformer": "1", "shape": "C1-O2-C3-O4 0°; O2-C3-C5-N6 0°; N6-C7-O8-C9 0°", "energy_above_the_lowest_kj_per_mol": 0.00}
{"conformer": "2", "shape": "C1-O2-C3-O4 0°; O2-C3-C5-N6 180°; N6-C7-O8-C9 0°", "energy_above_the_lowest_kj_per_mol": 2.36}
{"conformer": "3", "shape": "C1-O2-C3-O4 0°; O2-C3-C5-N6 1°; N6-C7-O8-C9 -180°", "energy_above_the_lowest_kj_per_mol": 5.14}
{"conformer": "4", "shape": "C1-O2-C3-O4 0°; O2-C3-C5-N6 180°; N6-C7-O8-C9 179°", "energy_above_the_lowest_kj_per_mol": 9.11}

**COc1csc(CO)n1**

{"conformer": "1", "shape": "C1-O2-C3-C4 -1°; S5-C6-C7-O8 162°; C6-C7-O8-H16 22°; hydrogen bond O8-H···N9 2.13 Å", "energy_above_the_lowest_kj_per_mol": 0.00}
{"conformer": "2", "shape": "C1-O2-C3-C4 179°; S5-C6-C7-O8 164°; C6-C7-O8-H16 19°; hydrogen bond O8-H···N9 2.12 Å", "energy_above_the_lowest_kj_per_mol": 0.12}
{"conformer": "3", "shape": "C1-O2-C3-C4 177°; S5-C6-C7-O8 -15°; C6-C7-O8-H16 165°", "energy_above_the_lowest_kj_per_mol": 4.59}
{"conformer": "4", "shape": "C1-O2-C3-C4 180°; S5-C6-C7-O8 -94°; C6-C7-O8-H16 57°", "energy_above_the_lowest_kj_per_mol": 6.92}
{"conformer": "5", "shape": "C1-O2-C3-C4 0°; S5-C6-C7-O8 -88°; C6-C7-O8-H16 59°", "energy_above_the_lowest_kj_per_mol": 10.38}